# Bonds broken and formed, computed (isolated molecules, 298.15 K, bond dissociation enthalpies in kcal/mol, ±0.5 kcal/mol)

C#CBCCC=C + hydrogen chloride (Cl) -> vinyl chloride (C=CCl) + C#CBCC; broken C-C in C#CBCCC=C 99.5, Cl-H in hydrogen chloride (Cl) 103.0; formed C-Cl in vinyl chloride (C=CCl) 94.6, C-H in C#CBCC 100.5; ΔH 202.5 - 195.1 = 7.4 kcal/mol